# Calculated bond dissociation enthalpies of CN(CF)C(=O)CCO (gas phase, 298.15 K, machine-learned potential, ±0.5 kcal/mol)

bond	radicals formed	bond dissociation enthalpy (kcal/mol)
O-H	CN(CF)C(=O)CC[O] + hydrogen atom, [H]	108.6
C-F	[CH2]N(C)C(=O)CCO + fluorine atom, [F]	108.4
C-H	CN([CH]F)C(=O)CCO + hydrogen atom, [H]	99.0
C-O	[CH2]CC(=O)N(C)CF + hydroxyl radical, [OH]	97.3
C-H	CN(CF)C(=O)[CH]CO + hydrogen atom, [H]	96.7
C-N	C[N]C(=O)CCO + [CH2]F	96.3
C-H	[CH2]N(CF)C(=O)CCO + hydrogen atom, [H]	95.5
C-H	CN(CF)C(=O)C[CH]O + hydrogen atom, [H]	95.4
C-N	C[N]CF + O=[C]CCO	93.8
C-N	methyl radical, [CH3] + O=C(CCO)[N]CF	93.0
C-C	CN([C]=O)CF + [CH2]CO	89.5
C-C	[CH2]C(=O)N(C)CF + [CH2]O	86.5